## Bond dissociation enthalpies, calculated (isolated molecules, 298.15 K, ±2 kJ/mol)

### COC(=O)CC(=O)NCBr

bond: radicals formed, bond dissociation enthalpy (kJ/mol)
N-H: COC(=O)CC(=O)[N]CBr + [H], 468.8
C-O: C[O] + O=[C]CC(=O)NCBr, 428.5
C-H: [CH2]OC(=O)CC(=O)NCBr + [H], 419.7
C-N: COC(=O)C[C]=O + [NH]CBr, 418.0
C-N: COC(=O)CC([NH])=O + [CH2]Br, 412.5
C-H: COC(=O)CC(=O)N[CH]Br + [H], 401.3
C-H: COC(=O)[CH]C(=O)NCBr + [H], 388.6
C-O: [CH3] + [O]C(=O)CC(=O)NCBr, 380.4
C-C: CO[C]=O + [CH2]C(=O)NCBr, 379.5
C-C: [CH2]C(=O)OC + O=[C]NCBr, 361.4
C-Br: [CH2]NC(=O)CC(=O)OC + [Br], 268.5

### COC(=O)CC(=O)NCC#N

C-C: [CH2]NC(=O)CC(=O)OC + [C]#N, 460.1
N-H: COC(=O)CC(=O)[N]CC#N + [H], 459.4
C-O: C[O] + N#CCNC(=O)C[C]=O, 428.9
C-H: [CH2]OC(=O)CC(=O)NCC#N + [H], 419.6
C-N: COC(=O)C[C]=O + N#CC[NH], 418.8
C-H: COC(=O)[CH]C(=O)NCC#N + [H], 389.8
C-C: CO[C]=O + [CH2]C(=O)NCC#N, 381.6
C-O: [CH3] + N#CCNC(=O)CC([O])=O, 381.4
C-N: COC(=O)CC([NH])=O + [CH2]C#N, 368.2
C-C: [CH2]C(=O)OC + N#CCN[C]=O, 361.8
C-H: COC(=O)CC(=O)N[CH]C#N + [H], 354.0

### COC(=O)CC(=O)NCC(=O)O

N-H: COC(=O)CC(=O)[N]CC(=O)O + [H], 474.9
O-H: COC(=O)CC(=O)NCC([O])=O + [H], 462.4
C-O: COC(=O)CC(=O)NC[C]=O + [OH], 458.2
C-O: C[O] + O=[C]CC(=O)NCC(=O)O, 425.4
C-H: [CH2]OC(=O)CC(=O)NCC(=O)O + [H], 420.1
C-N: COC(=O)C[C]=O + [NH]CC(=O)O, 416.9
C-N: COC(=O)CC([NH])=O + [CH2]C(=O)O, 393.1
C-H: COC(=O)[CH]C(=O)NCC(=O)O + [H], 389.8
C-O: [CH3] + [O]C(=O)CC(=O)NCC(=O)O, 376.9
C-C: CO[C]=O + [CH2]C(=O)NCC(=O)O, 376.8
C-C: [CH2]NC(=O)CC(=O)OC + O=[C]O, 356.1
C-C: [CH2]C(=O)OC + O=[C]NCC(=O)O, 355.2
C-H: COC(=O)CC(=O)N[CH]C(=O)O + [H], 352.7

### COC(=O)CC(=O)NCC(C)(C)C

N-H: COC(=O)CC(=O)[N]CC(C)(C)C + [H], 454.4
C-H: [CH2]C(C)(C)CNC(=O)CC(=O)OC + [H], 428.2
C-O: C[O] + CC(C)(C)CNC(=O)C[C]=O, 424.8
C-N: COC(=O)CC([NH])=O + [CH2]C(C)(C)C, 419.6
C-N: COC(=O)C[C]=O + CC(C)(C)C[NH], 419.6
C-H: [CH2]OC(=O)CC(=O)NCC(C)(C)C + [H], 418.0
C-H: COC(=O)CC(=O)N[CH]C(C)(C)C + [H], 394.1
C-H: COC(=O)[CH]C(=O)NCC(C)(C)C + [H], 387.8
C-C: CO[C]=O + [CH2]C(=O)NCC(C)(C)C, 381.8
C-O: [CH3] + CC(C)(C)CNC(=O)CC([O])=O, 375.4
C-C: COC(=O)CC(=O)NC[C](C)C + [CH3], 371.2
C-C: [CH2]C(=O)OC + CC(C)(C)CN[C]=O, 355.0
C-C: [CH2]NC(=O)CC(=O)OC + C[C](C)C, 340.5